# Computed conformers (gas phase, atoms numbered as in the SMILES, hydrogens last, from a machine-learned potential, ±0.004 eV)

## CC(=O)Nc1ncccc1C#N

conformer  shape                                energy above the lowest (eV)
1          C1-C2-N4-C5 0°; C2-N4-C5-N6 0°       0.000
2          C1-C2-N4-C5 169°; C2-N4-C5-N6 -129°  0.055
3          C1-C2-N4-C5 -178°; C2-N4-C5-N6 -17°  0.144
4          C1-C2-N4-C5 8°; C2-N4-C5-N6 125°     0.151

## CC(=O)Nc1ncccc1C(C)=O

conformer  shape                                                                                 energy above the lowest (eV)
1          C1-C2-N4-C5 -1°; C2-N4-C5-N6 0°; C9-C10-C11-C12 0°; hydrogen bond N4-H···O13 1.84 Å   0.000
2          C1-C2-N4-C5 -170°; C2-N4-C5-N6 138°; C9-C10-C11-C12 -53°                              0.097
3          C1-C2-N4-C5 176°; C2-N4-C5-N6 0°; C9-C10-C11-C12 0°; hydrogen bond N4-H···O13 1.81 Å  0.117
4          C1-C2-N4-C5 -5°; C2-N4-C5-N6 -23°; C9-C10-C11-C12 149°                                0.243
5          C1-C2-N4-C5 -6°; C2-N4-C5-N6 -122°; C9-C10-C11-C12 -142°                              0.255

## CC(=O)Nc1ncccc1C(C)C

conformer  shape                                                    energy above the lowest (eV)
1          C1-C2-N4-C5 167°; C2-N4-C5-N6 -121°; C9-C10-C11-C12 63°  0.000
2          C1-C2-N4-C5 1°; C2-N4-C5-N6 5°; C9-C10-C11-C12 -22°      0.037
3          C1-C2-N4-C5 0°; C2-N4-C5-N6 0°; C9-C10-C11-C12 115°      0.109
4          C1-C2-N4-C5 14°; C2-N4-C5-N6 110°; C9-C10-C11-C12 69°    0.146
5          C1-C2-N4-C5 163°; C2-N4-C5-N6 -115°; C9-C10-C11-C12 78°  0.174